**Enthalpies of homolysis of CCCC(=O)N(C)CO (computed, isolated molecules, 298.15 K, machine-learned potential, ±0.5 kcal/mol)**

{"bond": "C-C", "radicals_formed": "[CH2]C + [CH2]C(=O)N(C)CO", "enthalpy_of_homolysis_kcal_per_mol": 85.9}
{"bond": "C-C", "radicals_formed": "[CH2]CC + CN([C]=O)CO", "enthalpy_of_homolysis_kcal_per_mol": 87.1}
{"bond": "C-N", "radicals_formed": "CCCC(=O)[N]CO + [CH3]", "enthalpy_of_homolysis_kcal_per_mol": 89.7}
{"bond": "C-C", "radicals_formed": "[CH3] + [CH2]CC(=O)N(C)CO", "enthalpy_of_homolysis_kcal_per_mol": 90.5}
{"bond": "C-N", "radicals_formed": "CCCC(=O)[N]C + [CH2]O", "enthalpy_of_homolysis_kcal_per_mol": 91.9}
{"bond": "C-N", "radicals_formed": "CCC[C]=O + C[N]CO", "enthalpy_of_homolysis_kcal_per_mol": 92.1}
{"bond": "C-H", "radicals_formed": "CCCC(=O)N(C)[CH]O + [H]", "enthalpy_of_homolysis_kcal_per_mol": 92.6}
{"bond": "C-H", "radicals_formed": "[CH2]N(CO)C(=O)CCC + [H]", "enthalpy_of_homolysis_kcal_per_mol": 92.6}
{"bond": "C-O", "radicals_formed": "[CH2]N(C)C(=O)CCC + [OH]", "enthalpy_of_homolysis_kcal_per_mol": 92.7}
{"bond": "C-H", "radicals_formed": "CC[CH]C(=O)N(C)CO + [H]", "enthalpy_of_homolysis_kcal_per_mol": 94.5}
{"bond": "C-H", "radicals_formed": "C[CH]CC(=O)N(C)CO + [H]", "enthalpy_of_homolysis_kcal_per_mol": 99.0}
{"bond": "C-H", "radicals_formed": "[CH2]CCC(=O)N(C)CO + [H]", "enthalpy_of_homolysis_kcal_per_mol": 101.7}
{"bond": "O-H", "radicals_formed": "CCCC(=O)N(C)C[O] + [H]", "enthalpy_of_homolysis_kcal_per_mol": 107.2}